Computed enthalpies of isomers (isolated molecules, 298.15 K, machine-learned potential, ±0.5 kcal/mol)

**C5H5F2N3O**

isomer: relative enthalpy (kcal/mol)
Nc1nc(=O)[nH]cc1C(F)F: 0.0
NC(=O)c1cc(C(F)F)[nH]n1: 13.3
O/N=C\n1cncc1C(F)F: 61.8
CCOc1c(F)nnnc1F: 77.3
ONc1cc(C(F)F)cnn1: 78.0
FC(F)N1CCc2nonc21: 79.9

**C11H9N7O6**

CO/C(=N/c1nnoc1[N+](=O)[O-])c1nc(CCO)c2ncoc2n1: 0.0
CO/C(=N\c1nnoc1[N+](=O)[O-])c1nc(CCO)c2ncoc2n1: 6.3

**C6H6O3S2**

CSc1c(C(=O)O)csc1O: 0.0
C[S@@](=O)c1ccc(C(=O)O)s1: 17.0
CS(=O)(=O)c1ccc(C=O)s1: 26.2
CS(=O)(=O)c1cscc1C=O: 26.2